## Calculated geometry (gas phase, Å, at the energy minimum)

### O=C=C(CC(F)(F)F)C(=O)O, C5H3F3O3

14
C5H3F3O3
O -1.9520 1.7776 1.2061
C -1.1040 1.0521 0.9273
C -0.1115 0.2298 0.6011
C 0.8332 0.5347 -0.5245
C 0.2146 0.2882 -1.8786
F -0.8546 1.0766 -2.0710
F 1.0861 0.5544 -2.8550
F -0.1913 -0.9721 -2.0272
C 0.0220 -1.0152 1.3512
O 0.8851 -1.8329 1.1621
O -0.9326 -1.1461 2.2982
H 1.1801 1.5657 -0.5100
H 1.6913 -0.1265 -0.4212
H -0.7664 -1.9865 2.7415

Rotational constants (GHz): 1.629, 0.815, 0.618

### Fc1ccc(/C=C/OCc2ccc(Cl)cc2)cc1, C15H12ClFO

30
C15H12ClFO
F 5.8715 -1.1950 0.4854
C 4.5517 -0.9707 0.6101
C 3.9230 -0.1466 -0.3042
C 2.5601 0.0810 -0.1620
C 1.8272 -0.5051 0.8747
C 0.3865 -0.2393 0.9706
C -0.4848 -1.1121 1.4911
O -1.8218 -0.9472 1.6543
C -2.3453 0.3352 1.3508
C -2.4454 0.6139 -0.1276
C -2.6791 -0.4154 -1.0353
C -2.8046 -0.1469 -2.3925
C -2.7026 1.1648 -2.8376
Cl -2.8642 1.5065 -4.5269
C -2.4681 2.2058 -1.9506
C -2.3357 1.9197 -0.5967
C 2.5080 -1.3144 1.7901
C 3.8694 -1.5586 1.6596
H 4.4926 0.3023 -1.1042
H 2.0513 0.7176 -0.8735
H 0.0404 0.6927 0.5454
H -0.1820 -2.0887 1.8428
H -1.7404 1.1043 1.8392
H -3.3371 0.3407 1.8004
H -2.7498 -1.4337 -0.6792
H -2.9793 -0.9417 -3.1023
H -2.3831 3.2177 -2.3174
H -2.1384 2.7265 0.0983
H 1.9761 -1.7380 2.6307
H 4.4039 -2.1753 2.3666

Rotational constants (GHz): 0.610, 0.157, 0.133